# Reaction enthalpies from bond strengths (calculated, gas phase, 298.15 K, bond dissociation enthalpies in kJ/mol, ±2 kJ/mol)

CCc1nc(Cl)co1 + hydrogen ([H][H]) -> methane (C) + Cc1nc(Cl)co1; broken C-C in CCc1nc(Cl)co1 325.5, H-H in hydrogen ([H][H]) 435.4; formed C-H in methane (C) 438.0, C-H in Cc1nc(Cl)co1 377.6; ΔH 760.9 - 815.6 = -54.7 kJ/mol

CCc1nc(F)co1 + ammonia (N) -> ethylamine (CCN) + Fc1cocn1; broken C-C in CCc1nc(F)co1 474.1, N-H in ammonia (N) 448.6; formed C-N in ethylamine (CCN) 356.1, C-H in Fc1cocn1 500.8; ΔH 922.7 - 856.9 = 65.8 kJ/mol